Geometry (calculated, isolated molecules, Å, at the energy minimum)

26
C9H12N4S
C -2.2686 -0.1217 1.2754
C 0.7788 1.1729 -0.4188
H 0.7041 -1.3812 0.7236
N -1.0101 0.5964 1.1119
H -2.9257 -2.1668 1.4287
C 1.9892 0.7636 -1.0068
C -0.3802 0.2476 -0.1484
H 1.5114 4.3067 -0.1399
H -1.8737 -1.9745 -0.7883
C 0.0130 -1.2240 -0.1093
N 2.7767 2.9219 -0.9496
H -2.7417 0.2159 2.1960
C 2.3126 -0.6603 -1.3613
H 2.9152 -1.1017 -0.5656
S 0.8530 -1.6789 -1.6413
C -1.9896 -1.6156 1.3363
H -1.3914 -1.8225 2.2254
H -0.9548 -3.1277 0.1716
H -1.1449 1.5989 1.1461
N 2.9563 1.6397 -1.2600
C 1.6252 3.2609 -0.3870
C -1.2324 -2.0766 0.0926
H 2.9092 -0.6676 -2.2706
H -2.9629 0.0807 0.4451
N 0.6046 2.4473 -0.1043
H -1.0731 0.3667 -1.0011

Structure: c1nnc2c(n1)[C@@H]1NCCC[C@H]1SC2